Computed isomers (isolated molecules, 298.15 K):

C10H16BNO5S (±3 kJ/mol):

isomer: ΔH relative to the lowest isomer listed (kJ/mol)
CCOB(O)[C@@H]1CCC[C@H]1S(=O)(=O)c1ccno1: 135.2
CCOc1ccc(B(O)O)cc1S(=O)(=O)CNC: 0.0

C8H8N2O2 (±2 kJ/mol):

C#CCNC(=O)Nc1ccco1: 204.1
C=C[C@@H]1C(=O)NC(=O)[C@H]1CC#N: 0.0
N#CCN(C=O)Cc1ccco1: 113.1
CC#CNC(=O)Nc1ccco1: 191.6
N#CCOC(=N)Cc1ccco1: 146.7
C=CC[C@@H]1C(=O)NC(=O)[C@H]1C#N: 12.8

C16H24N2O2S (±1.3 kJ/mol):

CC(=O)Nc1ccc(SC[C@@H]2CCCCC[C@H]2CO)cn1: 1.3
CC(=O)Nc1ccc(SC[C@@H]2CCCCC[C@@H]2CO)cn1: 0.0

C6H8N2O2 (±0.8 kJ/mol):

C=CC/C=C/C=N\[N+](=O)[O-]: 4.3
C=CC/C=C/C=N/[N+](=O)[O-]: 0.0
C=CC/C=C\C=N/[N+](=O)[O-]: 13.9
C=CC/C=C\C=N\[N+](=O)[O-]: 8.1

C10H8F3NO3 (±1.1 kJ/mol):

O=C(/C=C/c1ccncc1)OCOC(F)(F)F: 0.0
O=C(/C=C\c1ccncc1)OCOC(F)(F)F: 18.6

C6H11NO3 (±0.8 kJ/mol):

NC(=O)C/C(O)=C/CCO: 0.0
NC(=O)C/C(O)=C\CCO: 5.7

C11H19N3O3S3 (±1.3 kJ/mol):

O=C[C@@H]1[C@@H]2CCCSCS[C@H]2N[C@@H]1S(=O)(=O)N[C@@H]1CN1: 35.6
O=C[C@@H]1[C@@H]2CCCSCS[C@@H]2N[C@H]1S(=O)(=O)N[C@@H]1CN1: 0.0
O=C[C@@H]1[C@@H]2CCCSCS[C@@H]2N[C@H]1S(=O)(=O)N[C@H]1CN1: 19.5
O=C[C@@H]1[C@@H]2CCCSCS[C@@H]2N[C@@H]1S(=O)(=O)N[C@@H]1CN1: 16.8

C8H5ClN2O (±2 kJ/mol):

O=Cc1ccc2nc(Cl)[nH]c2c1: 21.1
Clc1nccc(-c2ccco2)n1: 98.5
Clc1ccnc(-c2ccco2)n1: 102.6
O=Cc1nc2ccc(Cl)cc2[nH]1: 14.8
N#Cc1cc(Cl)cc(C(N)=O)c1: 0.0